Isomers, computed (gas phase, 298.15 K)

**C8H10BNO3 (±0.2 kcal/mol)**

isomer,enthalpy above the lowest of these (kcal/mol)
Nc1ccc([C@H]2O[C@@H]2B(O)O)cc1,0.0
Nc1ccc([C@H]2O[C@H]2B(O)O)cc1,1.3

**C12H19N5O5S2 (±1 kcal/mol)**

isomer,enthalpy above the lowest of these (kcal/mol)
CS(=O)(=O)[C@H]1C[C@@H](S(N)(=O)=O)CC[C@]1(N)C(=O)Cc1cnncn1,0.0
CS(=O)(=O)c1cnncc1NS(=O)(=O)[C@H]1CC[C@H]2[C@H](NO)C[C@H]2N1,68.2